**Computed conformers (gas phase, atoms numbered as in the SMILES, hydrogens last, ±0.4 kJ/mol)**

O=C(OCO[C@H]1CCC[C@H]2CCCC[C@@H]2C1)c1n[nH]c([N+](=O)[O-])n1

conformer: shape, relative energy (kJ/mol)
1: O1-C2-O3-C4 7°; C2-O3-C4-O5 79°; O3-C4-O5-C6 72°; C4-O5-C6-C7 91°; O1-C2-C17-N18 0°; C9 on C10 equatorial; C16 on C15 equatorial, 0.00
2: O1-C2-O3-C4 0°; C2-O3-C4-O5 178°; O3-C4-O5-C6 -75°; C4-O5-C6-C7 157°; O1-C2-C17-N18 -178°; C9 on C10 equatorial; C16 on C15 equatorial, 2.86
3: O1-C2-O3-C4 7°; C2-O3-C4-O5 83°; O3-C4-O5-C6 -157°; C4-O5-C6-C7 84°; O1-C2-C17-N18 -177°; C9 on C10 equatorial; C16 on C15 equatorial, 13.46
4: O1-C2-O3-C4 5°; C2-O3-C4-O5 82°; O3-C4-O5-C6 -161°; C4-O5-C6-C7 84°; O1-C2-C17-N18 -4°; C9 on C10 equatorial; C16 on C15 equatorial, 13.55

O=C(OCO[C@H]1CCC[C@@H]2CCCC[C@@H]2C1)c1n[nH]c([N+](=O)[O-])n1

1: O1-C2-O3-C4 10°; C2-O3-C4-O5 77°; O3-C4-O5-C6 67°; C4-O5-C6-C7 91°; O1-C2-C17-N18 -173°; C9 on C10 axial; C16 on C15 equatorial, 0.00
2: O1-C2-O3-C4 3°; C2-O3-C4-O5 173°; O3-C4-O5-C6 -72°; C4-O5-C6-C7 153°; O1-C2-C17-N18 -178°; C9 on C10 axial; C16 on C15 equatorial, 0.47
3: O1-C2-O3-C4 2°; C2-O3-C4-O5 -176°; O3-C4-O5-C6 -71°; C4-O5-C6-C7 96°; O1-C2-C17-N18 12°; C9 on C10 axial; C16 on C15 equatorial, 3.42
4: O1-C2-O3-C4 0°; C2-O3-C4-O5 -104°; O3-C4-O5-C6 78°; C4-O5-C6-C7 82°; O1-C2-C17-N18 -179°; C9 on C10 equatorial; C16 on C15 axial, 3.87
5: O1-C2-O3-C4 -8°; C2-O3-C4-O5 -84°; O3-C4-O5-C6 -66°; C4-O5-C6-C7 106°; O1-C2-C17-N18 167°; C9 on C10 equatorial; C16 on C15 axial, 6.67

COC(=O)/C=N/OC(=O)CF

1: C1-O2-C3-O4 0°; O2-C3-C5-N6 0°; C5-N6-O7-C8 180°; N6-O7-C8-O9 -180°; O7-C8-C10-F11 180°, 0.00
2: C1-O2-C3-O4 0°; O2-C3-C5-N6 1°; C5-N6-O7-C8 180°; N6-O7-C8-O9 0°; O7-C8-C10-F11 0°, 4.25
3: C1-O2-C3-O4 0°; O2-C3-C5-N6 -1°; C5-N6-O7-C8 180°; N6-O7-C8-O9 0°; O7-C8-C10-F11 -180°, 4.47
4: C1-O2-C3-O4 -1°; O2-C3-C5-N6 -5°; C5-N6-O7-C8 175°; N6-O7-C8-O9 166°; O7-C8-C10-F11 -56°, 9.81

17
COC(=O)/C=N/OC(=O)CF conformer 1, 0.00 kJ/mol
C 2.8134 -0.6097 1.5590
O 1.5793 -0.4417 0.8443
C 1.1904 -1.5219 0.1743
O 1.7826 -2.5707 0.1405
C -0.0861 -1.3353 -0.5658
N -0.6883 -0.2147 -0.5196
O -1.8559 -0.2766 -1.2888
C -2.5512 0.9144 -1.2739
O -3.5629 0.9840 -1.8911
C -1.9394 2.0332 -0.4553
F -2.7500 3.1284 -0.5518
H 2.7168 -1.4081 2.2891
H 3.6154 -0.8500 0.8669
H 2.9940 0.3407 2.0454
H -0.4587 -2.1825 -1.1292
H -1.8514 1.7333 0.5868
H -0.9479 2.2773 -0.8306

17
COC(=O)/C=N/OC(=O)CF conformer 2, 4.25 kJ/mol
C 1.6337 0.3443 3.4224
O 0.9577 0.2055 2.1646
C 1.7680 0.1447 1.1159
O 2.9722 0.1898 1.1603
C 1.0536 0.0119 -0.1834
N -0.2192 -0.0216 -0.2044
O -0.6322 -0.1486 -1.5457
C -1.9882 -0.2007 -1.6569
O -2.7771 -0.1490 -0.7659
C -2.4088 -0.3381 -3.1039
F -1.3540 -0.3793 -3.9777
H 0.8473 0.3965 4.1649
H 2.2324 1.2507 3.4266
H 2.2774 -0.5130 3.5982
H 1.6682 -0.0500 -1.0738
H -2.9876 -1.2555 -3.1952
H -3.0434 0.5126 -3.3462

17
COC(=O)/C=N/OC(=O)CF conformer 3, 4.47 kJ/mol
C 3.4229 0.9395 -1.3767
O 2.1271 0.5408 -0.9072
C 1.7827 1.0715 0.2583
O 2.4610 1.8249 0.9116
C 0.4336 0.6537 0.7283
N -0.2715 -0.1305 0.0147
O -1.4881 -0.3662 0.6764
C -2.3171 -1.2030 -0.0360
O -2.0860 -1.6902 -1.0909
C -3.5729 -1.3735 0.7907
F -4.4402 -2.2044 0.1454
H 3.4562 2.0169 -1.5117
H 3.5542 0.4269 -2.3214
H 4.1872 0.6423 -0.6641
H 0.1075 1.0517 1.6822
H -4.0425 -0.4020 0.9407
H -3.3141 -1.7982 1.7599

17
COC(=O)/C=N/OC(=O)CF conformer 4, 9.81 kJ/mol
C -0.1065 3.0833 1.1559
O -0.2014 1.7571 0.6152
C -0.5770 1.7172 -0.6587
O -0.8401 2.6778 -1.3373
C -0.6543 0.3395 -1.2135
N -0.2879 -0.6505 -0.5027
O -0.4729 -1.8351 -1.2337
C 0.0101 -2.9406 -0.5831
O -0.3099 -4.0174 -0.9843
C 0.9447 -2.7141 0.5887
F 2.0224 -1.9546 0.1918
H 0.2044 2.9521 2.1849
H -1.0714 3.5793 1.1019
H 0.6266 3.6612 0.6004
H -1.0175 0.2370 -2.2289
H 0.4313 -2.2016 1.3987
H 1.2991 -3.6906 0.9046